Electron affinities of radicals (computed, isolated molecules, 298.15 K, ±0.5 kcal/mol):

radical: anion, electron affinity (kcal/mol)
O=C1C[C](O)C(=O)O1: O=C1C[C-](O)C(=O)O1, 46.3
O=C1C[C](C2CCC2)C(=O)O1: O=C1C[C-](C2CCC2)C(=O)O1, 55.3
O=C1C[C](S)C(=O)O1: O=C1C[C-](S)C(=O)O1, 57.4
O=C1C[C](F)C(=O)O1: O=C1C[C-](F)C(=O)O1, 57.5
O=C1C[C](Oc2ccccc2)C(=O)O1: O=C1C[C-](Oc2ccccc2)C(=O)O1, 57.6
O=C1[CH]C(C2CCC2)C(=O)O1: O=C1[CH-]C(C2CCC2)C(=O)O1, 60.1
O=C1C[C](CCO)C(=O)O1: O=C1C[C-](CCO)C(=O)O1, 62.7
O=C1C[C](CO)C(=O)O1: O=C1C[C-](CO)C(=O)O1, 63.0
O=C1[CH]C(CF)C(=O)O1: O=C1[CH-]C(CF)C(=O)O1, 64.9
O=C1[CH]C(CCO)C(=O)O1: O=C1[CH-]C(CCO)C(=O)O1, 65.4
O=C1C[C](c2ccc(Cl)cc2)C(=O)O1: O=C1C[C-](c2ccc(Cl)cc2)C(=O)O1, 65.5
O=C1[CH]C(CO)C(=O)O1: O=C1[CH-]C(CO)C(=O)O1, 66.0
[O]CC1CC(=O)OC1=O: O=C1CC(C[O-])C(=O)O1, 66.3
O=C1C[C](OC(F)(F)F)C(=O)O1: O=C1C[C-](OC(F)(F)F)C(=O)O1, 66.9
O=C1[CH]C(c2ccc(Cl)cc2)C(=O)O1: O=C1[CH-]C(c2ccc(Cl)cc2)C(=O)O1, 67.0
O=C1C[C](CF)C(=O)O1: O=C1C[C-](CF)C(=O)O1, 67.1
O=C1[CH]C(O)C(=O)O1: O=C1[CH-]C(O)C(=O)O1, 67.1
O=C1[CH]C(S)C(=O)O1: O=C1[CH-]C(S)C(=O)O1, 68.0
O=C1[CH]C(c2ccc(C(F)(F)F)cc2)C(=O)O1: O=C1[CH-]C(c2ccc(C(F)(F)F)cc2)C(=O)O1, 69.4
O=C1C[C](c2ccc(C(F)(F)F)cc2)C(=O)O1: O=C1C[C-](c2ccc(C(F)(F)F)cc2)C(=O)O1, 70.9
O=C1[CH]C(Oc2ccccc2)C(=O)O1: O=C1[CH-]C(Oc2ccccc2)C(=O)O1, 71.8
O=C1CC([S])C(=O)O1: O=C1CC([S-])C(=O)O1, 72.7
[O]C1CC(=O)OC1=O: O=C1CC([O-])C(=O)O1, 73.3
O=C1[CH]C(F)C(=O)O1: O=C1[CH-]C(F)C(=O)O1, 74.7
O=C1[CH]C(OC(F)(F)F)C(=O)O1: O=C1[CH-]C(OC(F)(F)F)C(=O)O1, 78.7
O=C1[CH]C([N+](=O)[O-])C(=O)O1: O=C1[CH-]C([N+](=O)[O-])C(=O)O1, 81.5